## Reaction enthalpies from bond strengths (calculated, gas phase, 298.15 K, bond dissociation enthalpies in kcal/mol, from a machine-learned potential, ±0.5 kcal/mol)

COC(=O)C1COC(=O)C1 + OO → COO + O=C1CC(C(=O)O)CO1: ΔH -2.5 kcal/mol
  broken: O-C in COC(=O)C1COC(=O)C1 101.8, O-O in OO 50.1
  formed: O-O in COO 44.1, C-O in O=C1CC(C(=O)O)CO1 110.3